Calculated torsional energies (isolated molecules, the rest relaxed at each angle, atoms numbered as in the SMILES, hydrogens last, from a machine-learned potential, ±0.004 eV)

C=C[C@@H](C#N)[S@@](C)=O:

C2-C3-S6-C7 angle (degrees)  relative energy (eV)
0                            0.243
30                           0.199
60                           0.139
90                           0.219
120                          0.299
150                          0.187
180                          0.086
210                          0.153
240                          0.216
270                          0.089
300                          0.000
330                          0.117

C#CCc1cccc(Br)c1:

C2-C3-C4-C5 angle (degrees)  relative energy (eV)
0                            0.001
30                           0.006
60                           0.019
90                           0.026
120                          0.020
150                          0.006
180                          0.000
210                          0.006
240                          0.020
270                          0.026
300                          0.019
330                          0.006

Fc1ccc([C@@H]2CCCO2)cc1:

C4-C5-C6-C7 angle (degrees)  relative energy (eV)
0                            0.073
30                           0.079
60                           0.022
90                           0.000
120                          0.015
150                          0.041
180                          0.077
210                          0.079
240                          0.021
270                          0.000
300                          0.015
330                          0.044

C=C(C)[C@@H]1CCOC1=O:

C1-C2-C4-C5 angle (degrees)  relative energy (eV)
0                            0.011
30                           0.044
60                           0.096
90                           0.062
120                          0.046
150                          0.099
180                          0.133
210                          0.052
240                          0.000
270                          0.028
300                          0.119
330                          0.077

[C-]#[N+]Cc1ccncc1:

N2-C3-C4-C5 angle (degrees)  relative energy (eV)
0                            0.000
30                           0.013
60                           0.042
90                           0.054
120                          0.043
150                          0.015
180                          0.000
210                          0.015
240                          0.043
270                          0.054
300                          0.042
330                          0.013